Calculated oxime formation with NO by substituent (gas phase, 298.15 K, ±0.02 eV)

| substituent | molecule | product | reaction enthalpy (eV) |
| --- | --- | --- | --- |
| nitro | C#CCC(=O)C[N+](=O)[O-] | C#CCC(C[N+](=O)[O-])=NO + O | -0.603 |
| trifluoromethyl | C#CCC(=O)CC(F)(F)F | C#CCC(CC(F)(F)F)=NO + O | -0.548 |
| bromo | C#CCC(=O)CBr | C#CCC(CBr)=NO + O | -0.540 |
| methoxycarbonyl | C#CCC(=O)CC(=O)OC | C#CCC(CC(=O)OC)=NO + O | -0.512 |
| carbamoyl | C#CCC(=O)CC(N)=O | C#CCC(CC(N)=O)=NO + O | -0.510 |
| mercapto | C#CCC(=O)CS | C#CCC(CS)=NO + O | -0.509 |
| cyano | C#CCC(=O)CC#N | C#CCC(CC#N)=NO + O | -0.505 |
| dimethylamino | C#CCC(=O)CN(C)C | C#CCC(CN(C)C)=NO + O | -0.501 |
| benzyl | C#CCC(=O)CCc1ccccc1 | C#CCC(CCc1ccccc1)=NO + O | -0.501 |
| methoxy | C#CCC(=O)COC | C#CCC(COC)=NO + O | -0.499 |
| carboxy | C#CCC(=O)CC(=O)O | C#CCC(CC(=O)O)=NO + O | -0.495 |
| isopropyl | C#CCC(=O)CC(C)C | C#CCC(CC(C)C)=NO + O | -0.481 |
| cyclopropyl | C#CCC(=O)CC1CC1 | C#CCC(CC1CC1)=NO + O | -0.478 |
| ethynyl | C#CCC(=O)CC#C | C#CCC(CC#C)=NO + O | -0.475 |
| acetoxy | C#CCC(=O)COC(C)=O | C#CCC(COC(C)=O)=NO + O | -0.467 |
| tert-butyl | C#CCC(=O)CC(C)(C)C | C#CCC(CC(C)(C)C)=NO + O | -0.464 |
| methyl | C#CCC(=O)CC | C#CCC(CC)=NO + O | -0.449 |
| amino | C#CCC(=O)CN | C#CCC(CN)=NO + O | -0.431 |
| aminomethyl | C#CCC(=O)CCN | C#CCC(CCN)=NO + O | -0.429 |
| hydroxy | C#CCC(=O)CO | C#CCC(CO)=NO + O | -0.411 |